**Geometry and vibrations, computed (isolated molecules, Å, at the energy minimum)**

O=C(Oc1cncc2cncnc12)[C@@H]1CCCOC1, C13H13N3O3

Harmonic vibrations (cm^-1): 18, 31, 57, 70, 114, 142, 166, 179, 234, 259, 270, 298, 314, 390, 416, 435, 454, 461, 464, 524, 547, 564, 582, 628, 664, 716, 738, 779, 826, 832, 843, 870, 889, 904, 914, 937, 949, 960, 976, 991, 1017, 1026, 1057, 1089, 1111, 1128, 1140, 1152, 1166, 1191, 1211, 1218, 1254, 1280, 1296, 1306, 1311, 1336, 1343, 1347, 1380, 1389, 1395, 1414, 1417, 1426, 1431, 1459, 1486, 1496, 1500, 1513, 1524, 1614, 1620, 1659, 1822, 2983, 2991, 3041, 3046, 3070, 3089, 3100, 3113, 3129, 3158, 3160, 3195, 3199
Zero-point energy: 665 kJ/mol
Entropy at 298.15 K (vibrations below 60 cm^-1 counted as 60): 517.9 J/(mol K)
Rotational constants (GHz): 0.844, 0.219, 0.188

32
C13H13N3O3
O -1.21 0.52 -0.93
C -0.36 -0.32 -0.85
O 0.96 -0.06 -1.10
C 1.29 1.28 -1.20
C 1.73 1.80 -2.38
N 2.13 3.09 -2.54
C 2.07 3.87 -1.49
C 1.64 3.44 -0.21
C 1.57 4.25 0.94
N 1.17 3.80 2.10
C 0.83 2.48 2.14
N 0.84 1.61 1.15
C 1.24 2.10 -0.05
C -0.54 -1.75 -0.44
C -1.96 -2.24 -0.70
C -2.13 -3.64 -0.12
C -1.70 -3.66 1.33
O -0.37 -3.21 1.49
C -0.22 -1.88 1.05
H 1.78 1.17 -3.26
H 2.39 4.90 -1.62
H 1.85 5.30 0.88
H 0.51 2.11 3.11
H 0.19 -2.36 -0.99
H -2.66 -1.55 -0.22
H -2.18 -2.23 -1.77
H -1.51 -4.35 -0.68
H -3.16 -3.97 -0.21
H -2.37 -3.02 1.93
H -1.73 -4.67 1.75
H -0.89 -1.22 1.62
H 0.81 -1.58 1.26

O=C(Oc1cncc2cncnc12)[C@@H]1NCCCS1, C12H12N4O2S

Harmonic vibrations (cm^-1): 24, 26, 52, 65, 93, 140, 155, 170, 199, 238, 272, 295, 302, 358, 381, 414, 418, 455, 462, 521, 534, 562, 573, 606, 630, 664, 693, 731, 739, 777, 817, 829, 835, 856, 871, 898, 912, 924, 953, 974, 987, 1017, 1020, 1054, 1088, 1098, 1118, 1144, 1160, 1186, 1196, 1219, 1230, 1268, 1279, 1297, 1313, 1318, 1337, 1374, 1387, 1394, 1398, 1416, 1432, 1459, 1472, 1477, 1495, 1512, 1524, 1615, 1619, 1660, 1831, 3025, 3032, 3038, 3074, 3084, 3100, 3111, 3157, 3160, 3198, 3199, 3532
Zero-point energy: 625 kJ/mol
Entropy at 298.15 K (vibrations below 60 cm^-1 counted as 60): 530.3 J/(mol K)
Rotational constants (GHz): 0.854, 0.185, 0.159

31
C12H12N4O2S
O -0.37 -0.99 -0.98
C 0.20 -0.11 -0.41
O 0.64 -0.19 0.88
C 0.27 -1.32 1.57
C 1.21 -2.25 1.92
N 0.94 -3.36 2.65
C -0.30 -3.55 3.03
C -1.35 -2.66 2.73
C -2.69 -2.83 3.13
N -3.63 -1.96 2.84
C -3.24 -0.88 2.11
N -2.03 -0.60 1.67
C -1.07 -1.50 1.98
C 0.61 1.21 -1.02
N -0.19 1.47 -2.17
C 0.17 2.69 -2.89
C 1.62 2.75 -3.36
C 2.60 2.64 -2.20
S 2.43 1.06 -1.32
H 2.24 -2.11 1.61
H -0.51 -4.45 3.61
H -2.98 -3.69 3.72
H -4.02 -0.17 1.87
H 0.48 2.01 -0.29
H -0.19 0.66 -2.78
H -0.50 2.78 -3.73
H -0.02 3.53 -2.22
H 1.78 3.71 -3.87
H 1.82 1.95 -4.07
H 2.44 3.46 -1.48
H 3.63 2.68 -2.53

O=C(Oc1cncc2n[nH]nc12)C1CCC1, C10H10N4O2

Harmonic vibrations (cm^-1): 24, 33, 59, 77, 126, 166, 202, 238, 263, 296, 322, 324, 487, 539, 567, 588, 605, 644, 652, 682, 715, 726, 746, 789, 796, 829, 889, 900, 913, 942, 948, 959, 966, 998, 1040, 1054, 1119, 1124, 1145, 1168, 1184, 1213, 1235, 1241, 1255, 1266, 1283, 1286, 1291, 1310, 1341, 1395, 1412, 1456, 1487, 1493, 1494, 1520, 1524, 1611, 1661, 1824, 3071, 3073, 3081, 3098, 3127, 3140, 3148, 3188, 3201, 3651
Zero-point energy: 528 kJ/mol
Entropy at 298.15 K (vibrations below 60 cm^-1 counted as 60): 476.4 J/(mol K)
Rotational constants (GHz): 1.203, 0.328, 0.279

26
C10H10N4O2
O 1.38 0.62 -0.54
C 0.25 0.52 -0.92
O -0.43 -0.68 -0.92
C 0.21 -1.73 -0.29
C 0.55 -2.86 -0.97
N 1.11 -3.97 -0.41
C 1.36 -3.99 0.88
C 1.04 -2.86 1.68
N 1.18 -2.64 3.00
N 0.68 -1.43 3.13
N 0.23 -0.81 2.06
C 0.45 -1.72 1.10
C -0.65 1.61 -1.38
C -1.60 2.19 -0.29
C -1.31 3.59 -0.86
C -0.05 3.02 -1.54
H 0.36 -2.91 -2.04
H 1.81 -4.87 1.30
H 0.66 -0.98 4.03
H -1.22 1.29 -2.25
H -1.17 2.06 0.70
H -2.62 1.83 -0.28
H -2.06 3.88 -1.60
H -1.18 4.41 -0.15
H 0.83 3.12 -0.90
H 0.19 3.35 -2.54